Geometry (computed, gas phase, Å, at the energy minimum)

18
C5H9ClN2O
H 1.7712 -0.6108 0.9085
N 0.2544 -0.1348 -1.7806
H 1.5292 -0.1725 -3.4789
Cl -0.0447 -1.8903 -3.7256
C 1.2851 0.0148 -1.0553
H 1.6390 1.1171 0.7230
C 1.1789 0.1711 0.4243
H -2.2764 1.0430 3.0337
C 0.4809 -0.2732 -3.1944
C -0.5157 0.2534 2.1531
H -0.1310 0.4433 -3.7321
H -0.8842 -0.0457 0.1331
H -2.6104 0.0485 1.6000
H 2.2954 0.0322 -1.4746
O 0.3358 0.4425 3.0062
H -2.1323 -0.7058 3.1325
C -1.9833 0.1532 2.4822
N -0.1919 0.1141 0.8450
SMILES: CC(=O)NC/C=N/CCl

18
C5H9FN2O
H 0.0780 -0.4473 -0.7723
H 1.1260 0.4625 1.6918
H 0.8853 -2.2619 -1.8506
H 2.4321 -2.7847 -1.1546
C 1.3636 -2.6937 -0.9745
F -1.9796 3.4984 0.2840
H -0.8440 2.0502 1.5920
N -0.9575 1.4820 -0.3911
C 0.1885 0.1318 1.2360
C 1.1557 -1.8744 0.2742
H -1.1412 3.1938 -1.5079
N 0.4403 -0.7352 0.1203
C -1.7061 2.6347 -0.7645
H 0.9694 -3.6922 -0.8024
C -0.5994 1.3285 0.8152
H -2.6598 2.3148 -1.1798
O 1.6023 -2.2113 1.3584
H -0.3536 -0.3956 2.0257
SMILES: CC(=O)NC/C=N/CF